**Geometry and vibrations, computed (isolated molecules, Å, at the energy minimum)**

CSC[C@H](Cl)C(C)=O, C5H9ClOS:

17
C5H9ClOS
C 0.726 0.284 0.913
C -0.794 0.826 -1.050
H 0.066 -1.304 -2.961
S -1.511 -0.833 -1.205
C 0.770 0.054 2.395
H -0.512 -2.751 -2.122
H 0.563 0.979 2.931
H -1.524 1.551 -1.402
H -0.014 -0.661 2.653
Cl 0.037 2.828 0.603
H -1.322 0.971 1.034
H 0.098 0.891 -1.668
C -0.453 1.107 0.394
H 0.729 -1.727 -1.361
C -0.158 -1.732 -1.987
O 1.564 -0.136 0.151
H 1.736 -0.347 2.682

Frequencies (harmonic, cm-1): 56, 62, 112, 137, 145, 168, 199, 237, 282, 329, 417, 546, 592, 713, 728, 762, 800, 920, 975, 987, 1012, 1040, 1108, 1177, 1200, 1241, 1289, 1361, 1382, 1406, 1459, 1474, 1474, 1486, 1498, 1784, 3044, 3055, 3082, 3109, 3120, 3145, 3147, 3166, 3170
Zero-point energy: 3.632 eV
Entropy at 298.15 K (vibrations below 60 cm^-1 counted as 60): 424.5 J/(mol K)
Rotational constants (GHz): 1.997, 0.939, 0.756

CSCC(Cl)Cl, C3H6Cl2S:

12
C3H6Cl2S
S 0.371 -1.191 0.834
H -1.971 0.584 1.032
H 1.210 -2.617 -0.832
C -1.224 1.049 0.399
C 0.176 0.600 0.766
H 1.911 -1.001 -1.005
C 0.992 -1.552 -0.820
Cl -1.361 2.808 0.634
H 0.902 1.035 0.079
H 0.386 0.976 1.766
H 0.254 -1.325 -1.581
Cl -1.647 0.634 -1.272

Frequencies (harmonic, cm-1): 54, 105, 155, 181, 245, 277, 348, 387, 674, 718, 758, 801, 886, 980, 1007, 1077, 1180, 1231, 1284, 1333, 1360, 1451, 1474, 1495, 3054, 3065, 3124, 3144, 3149, 3165
Zero-point energy: 2.366 eV
Entropy at 298.15 K (vibrations below 60 cm^-1 counted as 60): 376.1 J/(mol K)
Rotational constants (GHz): 3.033, 1.079, 0.857

CSC[C@H](Cl)OC(C)=O, C5H9ClO2S:

18
C5H9ClO2S
H 1.025 -3.097 1.516
O 0.202 -0.678 1.758
H -3.380 0.458 0.158
C 1.390 -2.485 0.700
O 1.280 -0.327 -0.198
H -0.372 2.276 -1.445
H -2.517 1.991 -0.026
C 0.874 -1.090 0.853
Cl 2.257 2.063 -0.380
H 0.368 1.252 0.732
H -1.858 0.700 1.026
S -1.571 0.192 -1.322
H 2.478 -2.469 0.698
H 0.424 0.955 -2.312
H 1.061 -2.888 -0.255
C -2.396 0.917 0.107
C 0.830 1.006 -0.217
C -0.096 1.224 -1.394

Frequencies (harmonic, cm-1): 44, 53, 77, 94, 113, 166, 198, 210, 252, 322, 365, 439, 465, 590, 636, 720, 776, 821, 836, 938, 972, 989, 1021, 1062, 1071, 1121, 1217, 1250, 1270, 1327, 1362, 1392, 1414, 1454, 1477, 1479, 1486, 1500, 1813, 3044, 3066, 3069, 3127, 3138, 3146, 3147, 3157, 3186
Zero-point energy: 3.773 eV
Entropy at 298.15 K (vibrations below 60 cm^-1 counted as 60): 445.2 J/(mol K)
Rotational constants (GHz): 1.136, 1.001, 0.645

CSC[C@H](Cl)[S@](C)=O, C4H9ClOS2:

17
C4H9ClOS2
C 1.326 2.319 -0.598
H -1.109 1.362 1.934
H 1.438 3.104 -1.343
O 1.499 -1.106 0.006
H 1.617 1.367 -1.030
H -1.935 -0.167 0.098
Cl -1.190 -1.419 1.953
H 1.958 2.546 0.257
C -0.532 -2.535 -0.899
H 0.548 0.888 1.547
H -0.441 -3.100 0.024
C -0.973 -0.288 0.593
S -0.412 2.341 -0.115
C -0.450 1.034 1.133
H -1.574 -2.425 -1.197
S 0.194 -0.916 -0.667
H 0.037 -3.005 -1.697

Frequencies (harmonic, cm-1): 43, 65, 95, 129, 165, 182, 191, 247, 266, 306, 334, 407, 471, 593, 707, 717, 763, 808, 873, 953, 967, 981, 1004, 1069, 1120, 1155, 1202, 1279, 1311, 1334, 1368, 1451, 1458, 1470, 1476, 1486, 3049, 3054, 3069, 3098, 3132, 3147, 3154, 3156, 3170
Zero-point energy: 3.501 eV
Entropy at 298.15 K (vibrations below 60 cm^-1 counted as 60): 434.8 J/(mol K)
Rotational constants (GHz): 1.684, 0.870, 0.672

CSC[C@H](Cl)c1ccc(F)cc1, C9H10ClFS:

22
C9H10ClFS
H -1.691 -1.911 2.267
H -0.313 1.721 1.409
H 2.626 -0.012 -2.173
H -1.002 -0.249 -1.458
C 0.686 -0.012 0.628
Cl 0.360 -0.320 3.315
H 0.684 -1.898 1.616
C 0.769 2.187 -0.377
H -1.936 -0.332 1.522
F 2.028 2.492 -2.334
C 1.590 1.672 -1.366
C 0.320 1.334 0.621
H 0.500 3.232 -0.395
H -2.646 -0.006 -0.813
C -1.946 -0.732 -1.222
H -2.370 -1.155 -2.130
C 0.128 -0.964 1.644
H 1.807 -1.536 -0.378
C 1.522 -0.493 -0.375
C 1.979 0.346 -1.387
C -1.357 -1.254 1.465
S -1.739 -2.111 -0.079

Frequencies (harmonic, cm-1): 44, 56, 83, 121, 150, 163, 197, 220, 259, 327, 348, 413, 420, 439, 520, 545, 639, 706, 714, 740, 764, 806, 832, 845, 854, 907, 958, 978, 979, 1007, 1034, 1060, 1113, 1178, 1179, 1224, 1233, 1268, 1293, 1320, 1324, 1360, 1377, 1451, 1460, 1474, 1491, 1553, 1644, 1658, 3048, 3059, 3109, 3126, 3139, 3151, 3188, 3189, 3216, 3217
Zero-point energy: 4.598 eV
Entropy at 298.15 K (vibrations below 60 cm^-1 counted as 60): 461.0 J/(mol K)
Rotational constants (GHz): 0.919, 0.500, 0.372